## Geometry and vibrations of CCO[C@@H]1c2c[nH]cc2[C@H](O)[C@@H]1N, C9H14N2O2 (calculated, gas phase, Å, at the energy minimum)

Frequencies (harmonic, cm-1): 57, 77, 89, 136, 155, 174, 216, 255, 265, 276, 323, 364, 432, 466, 488, 491, 534, 546, 631, 695, 731, 734, 791, 808, 826, 833, 855, 895, 921, 936, 977, 1043, 1063, 1071, 1116, 1124, 1153, 1157, 1186, 1193, 1198, 1226, 1259, 1281, 1296, 1306, 1332, 1338, 1353, 1404, 1421, 1431, 1440, 1450, 1472, 1494, 1509, 1533, 1565, 1631, 1656, 2992, 3030, 3047, 3048, 3057, 3096, 3128, 3133, 3264, 3269, 3509, 3593, 3684, 3767
Zero-point energy: 6.280 eV
Entropy at 298.15 K (vibrations below 60 cm^-1 counted as 60): 458.4 J/(mol K)
Rotational constants (GHz): 1.012, 0.737, 0.533

27
CCO[C@@H]1c2c[nH]cc2[C@H](O)[C@@H]1N
C 1.48 2.88 -1.03
C 0.94 1.52 -1.41
O 1.07 0.66 -0.29
C 0.57 -0.65 -0.54
C -0.92 -0.69 -0.53
C -2.01 -0.54 -1.34
N -3.12 -0.70 -0.54
C -2.75 -0.95 0.76
C -1.38 -0.95 0.79
C -0.23 -1.11 1.73
O 0.08 0.07 2.45
C 0.90 -1.49 0.71
N 2.27 -1.33 1.13
H 2.52 2.79 -0.72
H 0.91 3.30 -0.20
H 1.42 3.56 -1.87
H -0.11 1.59 -1.70
H 1.50 1.10 -2.25
H 1.05 -1.05 -1.44
H -2.12 -0.35 -2.40
H -4.07 -0.65 -0.87
H -3.50 -1.10 1.52
H -0.36 -1.89 2.48
H 0.23 0.76 1.79
H 0.74 -2.53 0.44
H 2.45 -1.89 1.95
H 2.42 -0.37 1.40